**Deprotonation enthalpies (computed, isolated molecules, 298.15 K, ±0.5 kcal/mol)**

Nc1ccc(CC(=O)C(=O)O)cc1

ion formed	atom	deprotonation enthalpy (kcal/mol)
Nc1ccc([CH-]C(=O)C(=O)O)cc1	C	330.0
Nc1ccc(CC(=O)C(=O)[O-])cc1	O	334.7
[NH-]c1ccc(CC(=O)C(=O)O)cc1	N	355.7

O=C(O)C(=O)CB(O)O

ion formed	atom	deprotonation enthalpy (kcal/mol)
O=C([O-])C(=O)CB(O)O	O	323.0
O=C(O)C(=O)[CH-]B(O)O	C	327.8
O=C(O)C(=O)CB([O-])O	O	344.3

O=C(O)C(=O)CC1CC1

ion formed	atom	deprotonation enthalpy (kcal/mol)
O=C([O-])C(=O)CC1CC1	O	335.0
O=C(O)C(=O)[CH-]C1CC1	C	337.9

O=C(O)C(=O)CC1CCC1

ion formed	atom	deprotonation enthalpy (kcal/mol)
O=C([O-])C(=O)CC1CCC1	O	334.9
O=C(O)C(=O)[CH-]C1CCC1	C	338.2

O=C(O)C(=O)CCc1ccccc1

ion formed	atom	deprotonation enthalpy (kcal/mol)
O=C([O-])C(=O)CCc1ccccc1	O	333.6
O=C(O)C(=O)[CH-]Cc1ccccc1	C	335.3

O=C(O)C(=O)COC(F)(F)F

ion formed	atom	deprotonation enthalpy (kcal/mol)
O=C([O-])C(=O)COC(F)(F)F	O	324.7
O=C(O)C(=O)[CH-]OC(F)(F)F	C	327.5